## Calculated geometry (isolated molecules, Å, at the energy minimum)

39
C12H18F3N2O3P
H -0.32 -3.27 -0.69
H -2.09 -1.17 1.69
H 2.50 1.47 -2.16
C 0.96 1.02 2.59
H 0.35 4.68 2.93
H 2.10 -1.27 -0.24
N 1.92 1.85 3.02
H 1.87 -2.43 -1.57
H 1.08 1.03 -0.10
C -1.18 -2.61 -0.81
P 0.35 -0.54 -1.80
F -2.93 -4.71 -1.13
C 0.47 3.61 2.81
H 2.73 -0.93 -1.87
H 0.68 1.52 -3.90
C 1.56 2.00 -1.97
H 1.26 -0.01 2.50
O -1.33 0.67 1.81
H -0.32 1.63 -0.99
O -0.22 -1.14 0.82
C -0.57 2.81 2.36
H 1.59 3.03 -3.88
H -1.69 -0.55 -0.52
C 1.91 -1.37 -1.31
H -0.66 -1.04 2.77
C -0.32 1.46 2.25
C 0.92 2.39 -3.30
H 0.00 2.95 -3.13
C 0.65 1.14 -1.10
H -1.57 -2.68 -1.83
N 1.68 3.15 3.14
O -2.21 -3.01 0.11
H -1.54 3.23 2.11
C -0.80 -1.19 -0.49
F -1.51 -5.09 0.43
H 1.82 2.90 -1.41
C -2.53 -4.30 0.08
C -1.10 -0.73 1.82
F -3.52 -4.51 0.94
SMILES: CCC[P@@](C)[C@@H](COC(F)(F)F)OCOc1ccnnc1

39
C12H18F3N2O3P
H -0.21 1.45 3.16
C -0.96 1.72 -0.85
N -1.44 -4.07 -2.60
H 1.20 -1.89 1.77
C 0.46 1.01 2.44
H 1.00 1.79 1.91
H -1.80 2.11 -1.43
C 0.50 3.42 -2.00
C -0.20 -2.80 -0.98
F 1.87 1.65 4.70
O 1.41 0.16 3.12
C 0.34 -2.05 -2.00
C 1.01 -1.70 0.72
N -0.91 -3.36 -3.59
H 0.98 2.38 -0.19
C -1.10 -3.81 -1.34
C -0.05 -2.39 -3.29
F 3.16 1.53 2.99
C 2.37 0.81 3.79
H -2.07 -0.93 -0.62
H -1.56 -4.42 -0.58
H 0.90 2.66 -2.67
H 1.26 4.19 -1.87
H 1.02 -1.22 -1.82
H 1.92 -1.85 0.13
H -3.51 0.10 -0.54
C -2.68 -0.30 0.03
F 3.11 -0.09 4.42
H -3.08 -0.90 0.84
H 0.34 -1.85 -4.14
H -0.29 3.58 0.00
C -0.30 0.14 1.47
H -0.36 3.88 -2.49
H -0.55 0.87 -1.40
C 0.09 2.80 -0.67
P -1.72 1.10 0.72
O 0.03 -2.65 0.35
O 0.59 -0.39 0.48
H -0.77 -0.68 2.02
SMILES: CCC[P@@](C)[C@H](COC(F)(F)F)OCOc1ccnnc1

22
C7H13NO
H 2.54 2.91 -2.34
H 2.50 0.20 -0.91
H -3.65 -2.57 2.78
C -0.63 -0.10 0.60
H 1.04 1.85 0.21
C -2.92 -2.73 1.99
H 0.32 2.27 -1.33
O -1.50 -1.11 3.04
N -1.56 -1.13 0.77
C -1.94 -1.58 2.01
C 0.76 1.45 -0.76
C -0.24 0.36 -0.59
H -2.38 -3.65 2.21
H -1.96 -1.56 -0.04
C 3.00 2.13 -1.74
H -3.43 -2.84 1.04
C 2.02 0.99 -1.50
H -0.26 0.30 1.53
H 1.74 0.54 -2.45
H 3.31 2.57 -0.79
H 3.89 1.79 -2.26
H -0.65 -0.09 -1.49
SMILES: CCC/C=C/NC(C)=O

36
C13H17N3O3
C 1.97 -1.98 1.38
C 0.17 1.73 -1.94
C -0.45 -0.74 1.93
H 1.94 2.61 -2.67
O -0.51 2.52 -2.56
H -0.75 -1.57 2.56
H 0.37 -3.32 0.97
H 1.35 -0.11 -0.51
N 3.98 -1.77 2.33
H 1.15 -2.68 -0.47
C -2.61 1.97 -0.37
C -2.77 0.64 -2.32
C -0.20 -1.29 0.50
H -2.14 0.76 -3.20
H -2.06 2.86 -0.66
C -1.99 0.70 -0.99
C 1.67 1.79 -2.02
C 1.97 -0.94 2.26
H -3.35 -0.28 -2.39
H 3.65 -3.24 0.97
C 0.83 -2.43 0.54
C 0.27 -0.19 -0.41
H 2.08 0.86 -2.42
N 3.21 -0.83 2.83
H 0.95 0.92 2.08
H -1.28 -0.03 1.90
C -0.49 0.69 -1.08
H -2.71 1.90 0.71
O -3.65 1.77 -2.32
C 0.79 -0.07 2.53
N 3.23 -2.46 1.45
H -1.14 -1.69 0.13
H -2.31 -0.14 -0.39
O -3.92 1.99 -0.90
H 0.66 0.09 3.60
H 2.11 1.95 -1.03
SMILES: CC(=O)/C(=C/[C@@H]1CCc2nn[nH]c2C1)C1COOC1

36
C10H21N3O2
H 0.63 -2.58 -2.25
H -3.04 -0.58 3.55
C 0.65 0.10 1.51
H 2.21 0.90 -1.52
H 0.67 -3.52 -0.04
N 0.76 -0.14 0.10
O -0.91 -1.27 3.41
H -1.91 2.16 1.68
H 0.87 3.47 -1.94
C -1.37 -0.34 2.78
H 0.32 -2.60 1.42
H -1.69 -1.53 0.42
C 1.35 2.57 -2.31
N -0.71 0.45 1.92
H -0.88 2.78 -0.50
O -2.68 0.02 2.90
H -0.27 0.73 -1.50
H 2.29 2.86 -2.77
H 0.95 -0.77 2.09
H 0.34 2.64 0.75
H 0.63 -0.84 -2.52
C -1.22 -1.59 -0.55
N 1.61 1.65 -1.21
H -1.46 -2.56 -0.98
H -2.16 0.91 0.47
C 0.31 -1.45 -0.44
H 2.02 -1.61 -1.74
H 1.90 -2.45 0.63
H 1.32 0.92 1.76
C 0.40 1.04 -0.68
H 0.70 2.14 -3.09
C 0.94 -1.62 -1.82
C -1.40 1.42 1.06
C 0.83 -2.57 0.46
H -1.65 -0.83 -1.21
C -0.37 2.07 0.16
SMILES: CN[C@@H]1CCN(C(=O)O)CN1C(C)(C)C